**Conformers, calculated (gas phase, atoms numbered as in the SMILES, hydrogens last, ±0.1 kcal/mol)**

**C=CO[C@@H](S)/C=C/S(C)(=O)=O**

{"conformer": "1", "shape": "C1-C2-O3-C4 -2°; C2-O3-C4-S5 75°; O3-C4-S5-H16 77°; O3-C4-C6-C7 -5°; C6-C7-S8-C9 115°", "energy_above_the_lowest_kcal_per_mol": 0.00}
{"conformer": "2", "shape": "C1-C2-O3-C4 3°; C2-O3-C4-S5 80°; O3-C4-S5-H16 -70°; O3-C4-C6-C7 -3°; C6-C7-S8-C9 114°", "energy_above_the_lowest_kcal_per_mol": 0.50}
{"conformer": "3", "shape": "C1-C2-O3-C4 -2°; C2-O3-C4-S5 75°; O3-C4-S5-H16 78°; O3-C4-C6-C7 131°; C6-C7-S8-C9 113°", "energy_above_the_lowest_kcal_per_mol": 1.54}
{"conformer": "4", "shape": "C1-C2-O3-C4 -3°; C2-O3-C4-S5 77°; O3-C4-S5-H16 72°; O3-C4-C6-C7 131°; C6-C7-S8-C9 -112°", "energy_above_the_lowest_kcal_per_mol": 1.57}
{"conformer": "5", "shape": "C1-C2-O3-C4 -157°; C2-O3-C4-S5 75°; O3-C4-S5-H16 -76°; O3-C4-C6-C7 -5°; C6-C7-S8-C9 114°", "energy_above_the_lowest_kcal_per_mol": 1.71}

**C#CCCC1CC1**

{"conformer": "1", "shape": "C2-C3-C4-C5 64°; C3-C4-C5-C6 84°", "energy_above_the_lowest_kcal_per_mol": 0.00}
{"conformer": "2", "shape": "C2-C3-C4-C5 -180°; C3-C4-C5-C6 153°", "energy_above_the_lowest_kcal_per_mol": 0.05}
{"conformer": "3", "shape": "C2-C3-C4-C5 -66°; C3-C4-C5-C6 159°", "energy_above_the_lowest_kcal_per_mol": 0.60}
{"conformer": "4", "shape": "C2-C3-C4-C5 -175°; C3-C4-C5-C6 44°", "energy_above_the_lowest_kcal_per_mol": 2.03}

17
C#CCCC1CC1 conformer 1, 0.00 kcal/mol
C -0.312 -2.957 1.304
C -0.540 -1.776 1.385
C -0.778 -0.335 1.467
C 0.340 0.477 0.805
C 0.439 0.217 -0.672
C -0.464 0.972 -1.604
C 1.013 1.269 -1.573
H -0.122 -3.998 1.238
H -0.875 -0.053 2.516
H -1.727 -0.105 0.981
H 0.142 1.539 0.968
H 1.289 0.246 1.293
H 0.647 -0.810 -0.941
H -1.127 1.705 -1.166
H -0.861 0.459 -2.467
H 1.610 0.953 -2.414
H 1.325 2.197 -1.117

17
C#CCCC1CC1 conformer 2, 0.05 kcal/mol
C 1.405 3.149 -1.540
C 0.788 2.123 -1.399
C 0.045 0.884 -1.183
C -0.062 0.516 0.299
C -0.820 -0.766 0.501
C -0.537 -1.613 1.705
C -0.098 -2.073 0.341
H 1.947 4.052 -1.674
H 0.533 0.070 -1.723
H -0.955 0.987 -1.608
H -0.543 1.334 0.838
H 0.943 0.413 0.714
H -1.849 -0.750 0.163
H 0.227 -1.266 2.385
H -1.360 -2.131 2.172
H -0.623 -2.902 -0.108
H 0.959 -2.028 0.116

17
C#CCCC1CC1 conformer 3, 0.60 kcal/mol
C -1.169 -2.495 -1.021
C -0.186 -1.799 -1.082
C 1.018 -0.972 -1.141
C 1.151 -0.002 0.038
C 0.081 1.054 0.062
C -0.229 1.756 1.353
C -1.216 0.784 0.767
H -2.036 -3.105 -0.972
H 1.015 -0.408 -2.076
H 1.888 -1.630 -1.174
H 2.134 0.470 -0.023
H 1.124 -0.566 0.973
H 0.019 1.660 -0.833
H 0.323 1.445 2.228
H -0.470 2.807 1.319
H -2.123 1.180 0.337
H -1.323 -0.178 1.244

17
C#CCCC1CC1 conformer 4, 2.03 kcal/mol
C -1.763 2.359 -2.226
C -0.997 1.644 -1.631
C -0.097 0.767 -0.884
C -0.874 -0.193 0.020
C -0.021 -1.053 0.924
C 1.145 -0.499 1.689
C 1.375 -1.478 0.567
H -2.432 2.993 -2.751
H 0.581 1.385 -0.295
H 0.514 0.206 -1.591
H -1.487 -0.835 -0.614
H -1.564 0.391 0.632
H -0.596 -1.797 1.460
H 1.428 0.529 1.518
H 1.294 -0.842 2.701
H 1.681 -2.480 0.823
H 1.812 -1.094 -0.342

**C=CCCC(=O)C[C@@H](N)O**

{"conformer": "1", "shape": "C1-C2-C3-C4 -117°; C2-C3-C4-C5 -176°; C3-C4-C5-O6 7°; C4-C5-C7-C8 -168°; C5-C7-C8-N9 177°; hydrogen bond O10-H···O6 2.04 Å", "energy_above_the_lowest_kcal_per_mol": 0.00}
{"conformer": "2", "shape": "C1-C2-C3-C4 -110°; C2-C3-C4-C5 73°; C3-C4-C5-O6 25°; C4-C5-C7-C8 -167°; C5-C7-C8-N9 178°; hydrogen bond O10-H···O6 2.04 Å", "energy_above_the_lowest_kcal_per_mol": 0.12}
{"conformer": "3", "shape": "C1-C2-C3-C4 -1°; C2-C3-C4-C5 -179°; C3-C4-C5-O6 5°; C4-C5-C7-C8 -170°; C5-C7-C8-N9 177°; hydrogen bond O10-H···O6 2.06 Å", "energy_above_the_lowest_kcal_per_mol": 0.15}
{"conformer": "4", "shape": "C1-C2-C3-C4 112°; C2-C3-C4-C5 -64°; C3-C4-C5-O6 -68°; C4-C5-C7-C8 -170°; C5-C7-C8-N9 178°; hydrogen bond O10-H···O6 2.06 Å", "energy_above_the_lowest_kcal_per_mol": 0.33}
{"conformer": "5", "shape": "C1-C2-C3-C4 0°; C2-C3-C4-C5 73°; C3-C4-C5-O6 23°; C4-C5-C7-C8 -168°; C5-C7-C8-N9 177°; hydrogen bond O10-H···O6 2.05 Å", "energy_above_the_lowest_kcal_per_mol": 0.36}

**CC(=O)OCC(=O)N(C)CCl**

{"conformer": "1", "shape": "C1-C2-O4-C5 -172°; C2-O4-C5-C6 74°; O4-C5-C6-O7 3°; C5-C6-N8-C9 -14°; C6-N8-C10-Cl11 92°", "energy_above_the_lowest_kcal_per_mol": 0.00}
{"conformer": "2", "shape": "C1-C2-O4-C5 177°; C2-O4-C5-C6 127°; O4-C5-C6-O7 111°; C5-C6-N8-C9 174°; C6-N8-C10-Cl11 96°", "energy_above_the_lowest_kcal_per_mol": 0.29}
{"conformer": "3", "shape": "C1-C2-O4-C5 172°; C2-O4-C5-C6 -75°; O4-C5-C6-O7 -2°; C5-C6-N8-C9 -14°; C6-N8-C10-Cl11 92°", "energy_above_the_lowest_kcal_per_mol": 0.34}
{"conformer": "4", "shape": "C1-C2-O4-C5 -177°; C2-O4-C5-C6 67°; O4-C5-C6-O7 46°; C5-C6-N8-C9 -166°; C6-N8-C10-Cl11 -90°", "energy_above_the_lowest_kcal_per_mol": 0.34}
{"conformer": "5", "shape": "C1-C2-O4-C5 -172°; C2-O4-C5-C6 72°; O4-C5-C6-O7 9°; C5-C6-N8-C9 -4°; C6-N8-C10-Cl11 102°", "energy_above_the_lowest_kcal_per_mol": 0.39}

**CO[C@@]1([Si](C)(C)C)OC[C@@H]2CCCC[C@H]21**

{"conformer": "1", "shape": "C1-O2-C3-Si4 -60°; O2-C3-Si4-C5 -159°; C9 on C10 equatorial; C3 on C15 equatorial", "energy_above_the_lowest_kcal_per_mol": 0.00}
{"conformer": "2", "shape": "C1-O2-C3-Si4 -164°; O2-C3-Si4-C5 55°; C9 on C10 equatorial; C3 on C15 equatorial", "energy_above_the_lowest_kcal_per_mol": 1.99}
{"conformer": "3", "shape": "C1-O2-C3-Si4 40°; O2-C3-Si4-C5 52°; C9 on C10 equatorial; C3 on C15 equatorial", "energy_above_the_lowest_kcal_per_mol": 4.42}
{"conformer": "4", "shape": "C1-O2-C3-Si4 -59°; O2-C3-Si4-C5 -43°", "energy_above_the_lowest_kcal_per_mol": 5.20}

**CO[C@@]1([Si](C)(C)C)OC[C@H]2CCCC[C@@H]21**

{"conformer": "1", "shape": "C1-O2-C3-Si4 -160°; O2-C3-Si4-C5 62°; C9 on C10 equatorial; C3 on C15 equatorial", "energy_above_the_lowest_kcal_per_mol": 0.00}
{"conformer": "2", "shape": "C1-O2-C3-Si4 -53°; O2-C3-Si4-C5 -171°; C9 on C10 equatorial; C3 on C15 equatorial", "energy_above_the_lowest_kcal_per_mol": 0.59}
{"conformer": "3", "shape": "C1-O2-C3-Si4 79°; O2-C3-Si4-C5 53°; C9 on C10 equatorial; C3 on C15 equatorial", "energy_above_the_lowest_kcal_per_mol": 3.79}
{"conformer": "4", "shape": "C1-O2-C3-Si4 -156°; O2-C3-Si4-C5 -55°", "energy_above_the_lowest_kcal_per_mol": 5.84}